Calculated geometry (isolated molecules, Å, at the energy minimum)

51
C17H30N2OS
H -0.459 -5.369 -0.434
C -0.610 -4.264 2.033
H 1.108 -0.228 -2.359
H -1.219 2.171 1.308
C 0.579 4.167 -0.373
C -1.406 -3.880 0.790
C 2.064 -0.058 -1.869
H -0.951 -3.934 -1.351
H 2.563 0.803 -2.310
H 0.678 4.141 -1.462
H 0.220 1.589 -1.294
C 0.830 -3.671 -0.175
H 2.685 -2.139 -2.512
H -0.200 0.459 2.179
C -1.686 3.232 -0.447
C -0.888 4.436 -0.017
H -4.209 1.812 0.701
H -1.585 -2.803 0.778
H 3.915 -1.216 -1.609
H -2.377 -4.375 0.780
N 0.663 0.342 0.270
C 0.751 0.204 1.717
H -1.245 5.341 -0.508
H -2.143 0.558 -1.095
C 2.130 -1.624 -0.396
C -1.200 1.966 0.232
H 2.714 -2.062 0.419
H 2.127 2.683 -0.123
C 2.848 -1.386 -1.745
H 1.202 4.991 -0.024
C 0.218 1.653 -0.201
C -3.553 1.946 -0.156
H 0.976 -0.836 1.957
S 1.148 -3.964 1.640
H -1.004 4.572 1.061
H 2.780 0.371 0.133
C 1.099 2.847 0.206
H 1.119 2.919 1.297
H -2.447 0.198 0.603
C 1.900 -0.092 -0.337
H -4.137 1.804 -1.067
H -1.583 3.109 -1.538
N 0.859 -2.297 -0.579
H -0.739 -5.320 2.265
H 1.537 0.829 2.162
C -0.547 -4.282 -0.402
O -3.059 3.294 -0.109
H 1.610 -4.212 -0.708
H -0.887 -3.678 2.906
C -2.327 1.005 -0.117
H 0.138 -1.749 -0.120
SMILES: CN([C@@H]1CCC[C@@H]2OCC[C@H]21)[C@@H]1CC[C@@H]1N[C@@H]1CCCS1

25
C10H12OS2
H 0.615 0.492 3.902
C -2.199 -0.158 -0.494
H -2.431 0.674 -1.161
C 1.505 0.468 1.874
C 0.906 1.049 3.025
C 1.786 1.389 0.902
C -0.587 -1.168 -2.203
C 0.640 -0.725 -1.430
H 0.322 3.086 3.618
H 3.001 1.962 -0.778
H -0.827 -0.418 -2.960
C 0.739 2.398 2.903
H -1.998 -3.410 -1.713
H -1.409 0.187 0.177
H -0.341 -2.106 -2.698
C -1.757 -1.362 -1.271
C 2.365 1.143 -0.449
O 1.235 -1.442 -0.665
H -3.081 -0.385 0.102
H -3.188 -2.693 -0.492
C -2.345 -2.552 -1.154
H 2.941 0.220 -0.450
H 1.710 -0.585 1.750
S 1.087 0.965 -1.729
S 1.311 2.968 1.394
SMILES: C=C(C)CC(=O)SCc1cccs1

34
C12H21N
H 1.206 -2.950 1.256
C -2.598 0.411 1.176
H -0.085 -1.003 2.140
H -0.392 -2.863 0.552
C 0.375 -1.399 -1.728
H -0.457 0.569 -1.794
H -2.015 -1.545 0.403
H 1.388 -0.509 1.331
C -0.411 -0.028 0.244
H 0.847 -1.343 -2.712
H -0.620 -1.826 -1.881
C -0.513 1.404 0.861
H 1.202 -3.329 -1.234
C 0.232 0.013 -1.152
C 0.402 -0.952 1.162
C 0.238 2.468 0.080
H -2.161 2.381 1.624
H 2.127 1.690 0.703
C -1.887 -0.488 0.178
H -2.436 0.044 2.200
H -2.292 -0.302 -0.818
H 2.212 -1.986 -0.753
H -0.076 1.354 1.872
C 1.174 -2.323 -0.812
C 1.582 0.754 -1.177
H 2.247 2.757 -0.675
H -3.671 0.477 1.003
C 1.639 1.967 -0.236
H 1.754 1.077 -2.206
C 0.576 -2.358 0.590
H 0.275 3.393 0.659
H 2.396 0.070 -0.937
H -0.310 2.687 -0.838
N -1.948 1.688 0.918
SMILES: C1CC[C@@]23CCN[C@@H]2CCC[C@H]3C1

34
C12H21N
H -2.171 1.779 2.076
C 1.773 1.144 1.149
C 0.473 -1.192 -0.095
H -1.364 -1.118 1.886
C 0.774 -1.100 -1.600
C -0.473 -0.895 -2.464
H -0.144 -2.086 0.062
C -1.317 0.298 -2.006
H 2.370 2.054 1.071
C -1.612 0.105 -0.538
H 3.458 -0.186 1.375
C 1.750 -1.337 0.733
H 1.470 -0.281 -1.790
H 2.994 0.105 -0.286
H -2.246 0.350 -2.574
C 2.596 -0.066 0.717
H -0.180 -0.776 -3.508
H 1.509 1.036 2.204
H 0.786 1.532 -0.714
H -2.170 2.003 -0.121
H -0.079 2.140 0.680
C -0.358 0.016 0.347
H -2.107 -0.872 -0.445
N -2.496 1.071 0.106
C -1.053 -0.086 1.711
H 1.287 -2.013 -1.911
H -0.428 0.215 2.550
H 1.476 -1.566 1.767
C 0.502 1.290 0.312
C -2.298 0.831 1.555
H -3.182 0.348 1.969
H -0.781 1.236 -2.174
H -1.094 -1.794 -2.412
H 2.334 -2.184 0.366
SMILES: C1CC[C@@]23CCN[C@H]2CCC[C@H]3C1

23
C11H7N3O2
C 0.199 -3.532 -1.511
H -0.312 5.074 2.185
N -1.849 3.869 1.685
N -0.557 4.179 1.802
C 2.105 -1.657 -0.738
C 0.321 -0.114 -0.058
N -3.074 1.981 0.883
H 1.867 -4.767 -2.060
C -0.209 -2.314 -0.987
C -0.516 2.167 0.929
H -0.542 -4.260 -1.812
C 0.743 -1.366 -0.596
C -0.077 0.935 0.394
C -1.825 2.658 1.159
O -2.981 0.858 0.405
C 0.278 3.210 1.371
H 3.557 -3.098 -1.368
H 1.348 3.311 1.400
O -4.111 2.565 1.141
H -1.259 -2.082 -0.876
C 1.554 -3.817 -1.651
C 2.504 -2.878 -1.263
H 2.837 -0.923 -0.434
SMILES: O=[N+]([O-])c1n[nH]cc1C#Cc1ccccc1

31
C12H17NO
H 2.222 -5.186 0.172
H 2.744 -1.055 1.178
C -2.886 4.280 -0.344
C 0.182 -0.236 0.791
C 1.811 -4.196 0.306
C -1.904 3.677 0.325
H -3.085 5.335 -0.223
H -0.406 0.465 -2.397
C 0.290 0.584 -0.506
H -0.195 -4.784 -0.183
C 2.103 -1.869 0.865
H -1.132 -2.521 0.128
N -0.545 -0.021 -1.520
H -3.518 3.727 -1.026
C -0.074 -2.693 0.278
H 0.575 2.487 0.397
H -0.866 -0.293 1.078
C -1.563 2.224 0.207
O 1.660 0.685 -0.902
C -0.135 2.031 -0.295
H 3.688 -3.313 0.861
H 0.723 0.308 1.566
H -1.288 4.264 0.999
C 0.744 -1.624 0.654
H 1.999 -0.209 -1.011
C 0.454 -3.968 0.104
H -0.285 -0.989 -1.666
H -2.262 1.729 -0.467
H -1.672 1.757 1.189
H -0.014 2.548 -1.250
C 2.634 -3.143 0.690
SMILES: C=CCC[C@@](N)(O)Cc1ccccc1